Tautomers, computed (isolated molecules, 298.15 K, from a machine-learned potential, ±0.02 eV):

tautomer A,tautomer B,ΔH (A to B) (eV),ΔG (A to B) (eV),B at equilibrium (%)
CC(=O)c1cccc(C=O)c1,C=C(O)c1cccc(C=O)c1,0.524,0.540,<1
CC(=O)c1cccc(CC(=O)O)c1,CC(=O)c1cccc(C=C(O)O)c1,0.921,0.920,<1
CC(=O)c1cccc(CC(=O)O)c1,C=C(O)c1cccc(C=C(O)O)c1,1.448,1.463,<1
CC(=O)c1cccc(CC(=O)O)c1,C=C(O)c1cccc(CC(=O)O)c1,0.531,0.545,<1
CC(=O)c1cccc(CCl)c1,C=C(O)c1cccc(CCl)c1,0.524,0.539,<1
CC(=O)c1cccc(Cl)c1,C=C(O)c1cccc(Cl)c1,0.519,0.535,<1
CC(=O)c1cccc(N(C)C)c1,C=C(O)c1cccc(N(C)C)c1,0.572,0.590,<1
CC(=O)c1cccc(N)c1,C=C(O)c1cccc(N)c1,0.564,0.578,<1
CC(=O)c1cccc(O)c1,C=C(O)c1cccc(O)c1,0.547,0.563,<1
CC(=O)c1cccc(O)c1,CC(=O)C1=CC=CC(=O)C1,0.771,0.738,<1
CC(=O)c1cccc(O)c1,C=C(O)C1=CC=CC(=O)C1,1.218,1.210,<1
CC(C)c1cccc(O)c1,CC(C)=C1CC=CC(=O)C1,0.942,0.892,<1
CC(C)c1cccc(O)c1,CC(C)=C1C=CC=C(O)C1,1.162,1.095,<1
CC(C)c1cccc(O)c1,CC(C)=C1C=C(O)C=CC1,1.235,1.158,<1
CC(C)c1cccc(O)c1,CC(C)=C1C=CCC(=O)C1,0.878,0.820,<1
CC(C)c1cccc(S)c1,CC(C)=C1C=CCC(=S)C1,1.274,1.260,<1
CC(C)c1cccc(S)c1,CC(C)C1=CC(=S)C=CC1,0.892,0.914,<1
CC(C)c1cccc(S)c1,CC(C)=C1C=C(S)C=CC1,1.216,1.183,<1
CC(C)c1cccc(S)c1,CC(C)=C1CC=CC(=S)C1,1.249,1.242,<1
CCc1cccc(O)c1,CC=C1CC=CC(=O)C1,0.925,0.907,<1
CCc1cccc(O)c1,CC=C1C=CCC(=O)C1,0.876,0.842,<1
CCc1cccc(O)c1,CC=C1C=C(O)C=CC1,1.227,1.183,<1
CCc1cccc(O)c1,CC=C1C=CC=C(O)C1,1.158,1.117,<1
CCc1cccc(OC(C)=O)c1,C=C(O)Oc1cccc(CC)c1,1.054,1.077,<1
CN(C)c1cccc(S)c1,CN(C)C1=CC=CC(=S)C1,0.851,0.874,<1